## Computed conformers of CN(CCN)C(=O)CC(C)(C)C (isolated molecules, atoms numbered as in the SMILES, hydrogens last, ±0.004 eV)

conformer: shape | relative energy (eV)
1: C1-N2-C3-C4 -65°; N2-C3-C4-N5 -47°; C3-C4-N5-H20 -52°; C1-N2-C6-O7 166°; N2-C6-C8-C9 -179° | 0.000
2: C1-N2-C3-C4 -68°; N2-C3-C4-N5 -61°; C3-C4-N5-H20 -176°; C1-N2-C6-O7 -1°; N2-C6-C8-C9 179° | 0.010
3: C1-N2-C3-C4 89°; N2-C3-C4-N5 -64°; C3-C4-N5-H20 169°; C1-N2-C6-O7 -172°; N2-C6-C8-C9 180° | 0.031
4: C1-N2-C3-C4 -82°; N2-C3-C4-N5 -60°; C3-C4-N5-H20 66°; C1-N2-C6-O7 179°; N2-C6-C8-C9 97° | 0.031
5: C1-N2-C3-C4 105°; N2-C3-C4-N5 -56°; C3-C4-N5-H20 -169°; C1-N2-C6-O7 176°; N2-C6-C8-C9 99° | 0.038